## Calculated reaction thermochemistry (gas phase, 298.15 K, ±3 kJ/mol)

reaction	type	heat of reaction (kJ/mol)	ΔG (kJ/mol)	log10 K
C=CCc1nccc(-c2ccc(C#N)cc2)n1 + bromine, BrBr = N#Cc1ccc(-c2ccnc(CC(Br)CBr)n2)cc1	addition of bromine to the C=C bond	-128	-76	13.3
C=CCc1nccc(-c2ccc(C#N)cc2)n1 + water, O = C=CCc1nccc(-c2ccc(C(N)=O)cc2)n1	addition of water to the C≡N bond	-74	-26	4.6
C=CCc1ncccn1 + hydrogen bromide, Br = BrCCCc1ncccn1	addition of hydrogen bromide to the C=C bond	-73	-28	4.9
C=CCc1ncccn1 + bromine, BrBr = BrCC(Br)Cc1ncccn1	addition of bromine to the C=C bond	-128	-79	13.8
C=Cc1ccnc(CN)n1 + water, O = CC(O)c1ccnc(CN)n1	addition of water to the C=C bond	-47	0	-0.0
C=Cc1ccnc(COC)n1 + hydrogen bromide, Br = COCc1nccc(CCBr)n1	addition of hydrogen bromide to the C=C bond	-69	-22	3.8
C=Cc1ccnc(COC)n1 + 1,3-butadiene, C=CC=C = COCc1nccc(C2CC=CCC2)n1	Diels-Alder reaction with 1,3-butadiene	-161	-99	17.3
C=Cc1ccnc(Cl)n1 + hydrogen bromide, Br = CC(Br)c1ccnc(Cl)n1	addition of hydrogen bromide to the C=C bond	-63	-18	3.1
C=Cc1ccnc(Cl)n1 + hydrogen chloride, Cl = CC(Cl)c1ccnc(Cl)n1	addition of hydrogen chloride to the C=C bond	-57	-12	2.0
C=Cc1ccnc(F)n1 + hydrogen bromide, Br = Fc1nccc(CCBr)n1	addition of hydrogen bromide to the C=C bond	-64	-19	3.3
C=Cc1ccnc(F)n1 + nitric acid, O[N+](=O)[O-] = C=Cc1cc([N+](=O)[O-])nc(F)n1 + water, O	nitration of the aromatic ring with nitric acid	-105	-100	17.5
C=Cc1ccncn1 + water, O = CC(O)c1ccncn1	addition of water to the C=C bond	-47	0	-0.1
C=Cc1nccc(Br)n1 + chlorine, ClCl = C=Cc1ncc(Cl)c(Br)n1 + hydrogen chloride, Cl	chlorination of the aromatic ring	-108	-106	18.6
C=Cc1nccc(Br)n1 + chlorine, ClCl = C=Cc1nc(Cl)cc(Br)n1 + hydrogen chloride, Cl	chlorination of the aromatic ring	-126	-124	21.7
C=Cc1nccc(C#N)n1 + hydrogen bromide, Br = CC(Br)c1nccc(C#N)n1	addition of hydrogen bromide to the C=C bond	-63	-18	3.2
C=Cc1nccc(C#N)n1 + chlorine, ClCl = C=Cc1ncc(Cl)c(C#N)n1 + hydrogen chloride, Cl	chlorination of the aromatic ring	-108	-106	18.6
C=Cc1nccc(CF)n1 + chlorine, ClCl = C=Cc1nc(Cl)cc(CF)n1 + hydrogen chloride, Cl	chlorination of the aromatic ring	-129	-127	22.3
C=Cc1nccc(CF)n1 + nitric acid, O[N+](=O)[O-] = C=Cc1nc(CF)cc([N+](=O)[O-])n1 + water, O	nitration of the aromatic ring with nitric acid	-112	-106	18.6
C=Cc1nccc(N)n1 + chlorine, ClCl = C=Cc1ncc(Cl)c(N)n1 + hydrogen chloride, Cl	chlorination of the aromatic ring	-122	-120	21.0
C=Cc1nccc(N)n1 + nitric acid, O[N+](=O)[O-] = C=Cc1ncc([N+](=O)[O-])c(N)n1 + water, O	nitration of the aromatic ring with nitric acid	-129	-123	21.5
C=Cc1nccc(NC(C)=O)n1 + hydrogen bromide, Br = CC(=O)Nc1ccnc(C(C)Br)n1	addition of hydrogen bromide to the C=C bond	-66	-21	3.6
C=Cc1nccc(NC(C)=O)n1 + hydrogen chloride, Cl = CC(=O)Nc1ccnc(C(C)Cl)n1	addition of hydrogen chloride to the C=C bond	-56	-11	1.9